## Calculated electron affinities of radicals (gas phase, 298.15 K, machine-learned potential, ±2 kJ/mol)

| radical | anion | electron affinity (kJ/mol) |
| --- | --- | --- |
| CC(C)(C)c1cccnc1[NH] | CC(C)(C)c1cccnc1[NH-] | 201 |
| [CH2]S(=O)(=O)c1ncccc1C(C)(C)C | [CH2-]S(=O)(=O)c1ncccc1C(C)(C)C | 221 |
| CC(C)(C)c1ncccc1[O] | CC(C)(C)c1ncccc1[O-] | 249 |
| CC(C)c1cccnc1C([O])=O | CC(C)c1cccnc1C(=O)[O-] | 351 |
| CC(C)c1cccnc1C[O] | CC(C)c1cccnc1C[O-] | 212 |